Computed geometry (isolated molecules, Å, at the energy minimum)

19
C6H9NO2S
H 0.52 -0.24 1.45
C -0.20 1.99 0.13
C -0.36 -0.40 0.84
O 1.16 -2.70 -1.46
C 0.06 -0.88 -0.53
H 0.47 2.35 0.91
C 0.73 0.20 -1.34
H -0.48 -2.50 1.94
C 0.62 1.49 -1.03
O 1.64 -2.22 0.60
N 1.03 -2.04 -0.45
H -0.79 2.86 -0.19
H 1.31 -0.13 -2.19
C -1.12 0.91 0.68
H 1.13 2.22 -1.64
H -0.79 -1.30 -1.07
H -1.53 1.21 1.65
S -1.43 -1.59 1.70
H -1.97 0.76 0.00
SMILES: O=[N+]([O-])[C@@H]1C=CCC[C@H]1S

28
C12H12FNO2
H -0.61 -1.30 -1.52
C -2.63 -0.74 0.75
H -4.23 -0.95 -0.56
H -0.46 0.26 -2.33
F 4.93 1.13 0.70
C 3.21 -0.16 -0.23
C -0.95 -0.27 -1.51
H -1.15 0.30 1.89
H -3.20 -1.08 1.60
H -2.75 -0.88 -2.53
C -2.47 -0.24 -1.70
O -0.35 -2.47 0.60
C -1.22 -0.33 1.01
C 2.73 1.89 0.97
H -1.03 1.39 -0.17
N -0.40 -1.54 1.39
H 3.09 2.75 1.51
H 1.52 -1.21 -1.00
H -2.80 0.77 -1.96
C 1.85 -0.33 -0.46
C 1.37 1.70 0.73
O 0.17 -1.51 2.47
C -3.19 -0.68 -0.46
H 3.94 -0.87 -0.59
C 0.91 0.59 0.01
C -0.57 0.40 -0.19
C 3.62 0.95 0.48
H 0.66 2.42 1.10
SMILES: O=[N+]([O-])[C@@H]1C=CCC[C@@H]1c1ccc(F)cc1

28
C12H13NO2
H -1.06 1.15 -1.83
H 0.24 -2.67 -3.43
C 0.12 -1.98 -2.60
C -0.05 0.83 0.66
H 1.48 3.15 2.62
H -0.46 -1.81 0.47
H 1.16 0.29 -0.99
O 2.62 -1.17 0.30
H -2.43 1.46 3.00
C 0.48 -2.38 -1.38
H -1.29 -0.72 -3.58
C -0.45 -0.63 -2.90
C 0.71 2.48 2.27
C 0.93 1.70 1.14
C 0.35 -1.49 -0.18
H 0.86 -3.38 -1.22
N 1.58 -1.69 0.67
C 0.21 -0.02 -0.55
C -1.26 0.76 1.35
C -0.87 0.10 -1.63
H -2.04 0.09 1.01
H -0.68 3.00 3.82
O 1.46 -2.39 1.66
H 1.88 1.76 0.62
H -1.81 -0.33 -1.26
C -0.50 2.40 2.94
H 0.31 -0.04 -3.43
C -1.49 1.53 2.48
SMILES: O=[N+]([O-])[C@@H]1C=CCC[C@H]1c1ccccc1

25
C9H13NO2
H 1.87 1.80 0.18
C -1.54 1.02 -1.92
C -0.77 2.24 -1.49
N -0.82 -1.83 -0.91
H -0.95 -0.70 1.65
C 0.48 0.21 -0.48
H 1.13 -1.83 -0.27
H 0.84 -0.76 3.28
H -2.61 1.05 -1.88
C 0.25 -1.24 -0.04
H -1.13 0.42 -2.73
H 2.41 0.91 2.33
H 0.96 0.18 -1.47
H -1.39 1.09 0.28
C 1.12 -0.90 2.24
H 0.15 2.46 -2.02
H -0.38 -2.36 1.68
H -1.33 3.10 -1.17
H 1.88 -1.69 2.24
C 1.43 0.86 0.49
O -0.50 -2.09 -2.06
C -0.09 -1.34 1.43
C -0.79 1.02 -0.62
C 1.71 0.37 1.70
O -1.94 -1.99 -0.44
SMILES: O=[N+]([O-])[C@@H]1CCC=C[C@@H]1C1CC1

25
C9H13NO2
H 0.83 0.79 -0.76
H 1.76 -1.59 1.97
H -1.92 2.99 0.47
C 1.44 -1.34 0.96
C -1.43 2.07 -1.50
C -1.24 1.06 -0.40
H -0.64 2.16 -2.23
H 1.79 -3.24 -0.00
C -1.13 2.53 -0.09
H -0.14 2.91 0.10
H 2.30 -0.92 0.43
N 0.76 0.85 1.84
O 1.72 1.50 1.46
H -2.14 0.57 -0.05
H -0.55 -0.70 1.48
H 0.29 -3.17 0.88
H -0.71 -0.80 -2.26
H -2.43 2.23 -1.88
C 0.33 -0.31 0.99
C 0.21 -2.23 -1.03
C -0.19 -1.00 -1.32
C 0.94 -2.59 0.23
O 0.14 1.06 2.87
H 0.01 -3.03 -1.73
C -0.01 0.19 -0.41
SMILES: O=[N+]([O-])[C@@H]1CCC=C[C@H]1C1CC1

21
C7H10ClNO2
H -1.57 1.50 1.75
C 0.94 -0.80 -1.58
Cl 1.79 -0.11 -2.99
H 1.45 -1.73 -1.35
C -0.84 1.88 -0.21
H 0.68 0.15 1.72
H -1.52 -0.91 -0.12
H -0.07 -1.01 -1.89
C -1.19 -0.39 0.78
H 2.04 0.35 -0.17
C -1.65 1.06 0.75
C 0.33 1.49 -0.72
H -1.61 -0.92 1.63
H -2.70 1.11 0.48
H 0.85 2.12 -1.43
C 0.99 0.17 -0.40
O 0.14 -2.75 0.80
C 0.32 -0.41 0.86
H -1.23 2.85 -0.49
O 2.01 -1.88 1.47
N 0.86 -1.80 1.07
SMILES: O=[N+]([O-])[C@@H]1CCC=C[C@@H]1CCl